**Conformers (computed, gas phase, atoms numbered as in the SMILES, hydrogens last, ±0.004 eV)**

**C#Cc1ccc(OC)c(Cl)c1C(O)(O)[C@H]1CC[C@H](C=C)C1**

conformer: shape | energy above the lowest (eV)
1: C5-C6-O7-C8 -1°; C9-C11-C12-O13 -45°; C11-C12-O13-H28 -82°; C11-C12-O14-H29 -48°; C11-C12-C15-C16 56° | 0.000
2: C5-C6-O7-C8 0°; C9-C11-C12-O13 -130°; C11-C12-O13-H28 -170°; C11-C12-O14-H29 -57°; C11-C12-C15-C16 172° | 0.014
3: C5-C6-O7-C8 1°; C9-C11-C12-O13 10°; C11-C12-O13-H28 56°; C11-C12-O14-H29 170°; C11-C12-C15-C16 59° | 0.026
4: C5-C6-O7-C8 0°; C9-C11-C12-O13 138°; C11-C12-O13-H28 -61°; C11-C12-O14-H29 174°; C11-C12-C15-C16 58° | 0.038
5: C5-C6-O7-C8 0°; C9-C11-C12-O13 15°; C11-C12-O13-H28 58°; C11-C12-O14-H29 168°; C11-C12-C15-C16 62° | 0.075

**C#Cc1ccc(O[Si](C)(C)C)c2nc(O)nnc12**

1: C5-C6-O7-Si8 132°; C6-O7-Si8-C9 -137°; N13-C14-O15-H31 -180° | 0.000
2: C5-C6-O7-Si8 -133°; C6-O7-Si8-C9 -103°; N13-C14-O15-H31 180° | 0.000
3: C5-C6-O7-Si8 177°; C6-O7-Si8-C9 -177°; N13-C14-O15-H31 -180° | 0.011
4: C5-C6-O7-Si8 -97°; C6-O7-Si8-C9 -31°; N13-C14-O15-H31 180° | 0.039

**C#Cc1ccc(S(C)(=O)=O)c(C(C)(C)CC)c1**

1: C5-C6-S7-C8 -92°; C6-C11-C12-C13 -54°; C11-C12-C15-C16 54° | 0.000
2: C5-C6-S7-C8 -89°; C6-C11-C12-C13 -175°; C11-C12-C15-C16 -166° | 0.022
3: C5-C6-S7-C8 -95°; C6-C11-C12-C13 -47°; C11-C12-C15-C16 67° | 0.037
4: C5-C6-S7-C8 -22°; C6-C11-C12-C13 167°; C11-C12-C15-C16 56° | 0.077

**C#Cc1ccc(S(N)(=O)=O)cc1OC(F)(F)F**

1: C5-C6-S7-N8 -92°; C6-S7-N8-H21 116°; C11-C12-O13-C14 -82°; C12-O13-C14-F15 -55° | 0.000
2: C5-C6-S7-N8 -92°; C6-S7-N8-H21 -116°; C11-C12-O13-C14 81°; C12-O13-C14-F15 53° | 0.007
3: C5-C6-S7-N8 -82°; C6-S7-N8-H21 120°; C11-C12-O13-C14 81°; C12-O13-C14-F15 174° | 0.008

**C#Cc1ccc(SC)c(NC(=O)[C@H]2CCSCS2)c1**

1: C5-C6-S7-C8 -102°; C6-C9-N10-C11 -173°; C9-N10-C11-O12 1°; N10-C11-C13-C14 -176°; C11 on C13 equatorial | 0.000
2: C5-C6-S7-C8 102°; C6-C9-N10-C11 173°; C9-N10-C11-O12 1°; N10-C11-C13-C14 -80°; C11 on C13 equatorial | 0.014
3: C5-C6-S7-C8 -105°; C6-C9-N10-C11 -165°; C9-N10-C11-O12 -3°; N10-C11-C13-C14 -150° | 0.036
4: C5-C6-S7-C8 100°; C6-C9-N10-C11 173°; C9-N10-C11-O12 1°; N10-C11-C13-C14 -169°; C11 on C13 equatorial | 0.045

**C#Cc1ccc(SCOC(=O)[C@]23CCCCCC[C@@H]2CNC3)cc1**

1: C5-C6-S7-C8 -118°; C6-S7-C8-O9 71°; S7-C8-O9-C10 -105°; C8-O9-C10-O11 -4°; O9-C10-C12-C13 173° | 0.000
2: C5-C6-S7-C8 -130°; C6-S7-C8-O9 69°; S7-C8-O9-C10 -113°; C8-O9-C10-O11 -3°; O9-C10-C12-C13 -11° | 0.055
3: C5-C6-S7-C8 -124°; C6-S7-C8-O9 67°; S7-C8-O9-C10 -166°; C8-O9-C10-O11 -3°; O9-C10-C12-C13 49° | 0.069
4: C5-C6-S7-C8 90°; C6-S7-C8-O9 66°; S7-C8-O9-C10 77°; C8-O9-C10-O11 4°; O9-C10-C12-C13 -63° | 0.073
5: C5-C6-S7-C8 55°; C6-S7-C8-O9 64°; S7-C8-O9-C10 -114°; C8-O9-C10-O11 -4°; O9-C10-C12-C13 177° | 0.090